Computed positions (Å) and forces (eV/Å, ±0.009), distorted molecules. Atoms in the order of the SMILES, hydrogens last

CC#C[C@@](N)(O)CCCO:

Energy above the relaxed shape: 4.454 eV

atom	x (Å)	y (Å)	z (Å)	Fx (eV/Å)	Fy (eV/Å)	Fz (eV/Å)
C1	-3.070	-0.858	1.367	5.061	-6.463	0.664
C2	-1.630	-0.532	1.153	-0.143	-0.084	0.633
C3	-0.448	-0.312	0.979	0.953	1.559	1.044
C4	0.980	0.315	0.891	-0.655	-4.273	0.940
N5	1.429	0.905	2.153	-18.982	-4.609	0.131
O6	1.867	-0.815	0.622	-0.147	-0.466	0.076
C7	1.059	1.158	-0.275	0.843	6.361	1.725
C8	1.025	0.762	-1.645	4.708	-1.019	-3.653
C9	0.043	-0.187	-2.159	-3.906	5.319	-2.619
O10	0.075	-1.335	-1.561	-0.874	-5.762	3.431
H11	-3.400	-0.706	2.341	-0.761	0.493	1.304
H12	-3.086	-2.116	1.097	-0.273	3.353	1.108
H13	-3.503	-0.485	0.586	-3.499	2.538	-3.826
H14	1.037	0.248	2.912	1.572	1.713	-1.524
H15	2.233	1.053	2.150	16.198	2.575	0.181
H16	1.457	-1.359	-0.086	0.381	0.587	0.446
H17	0.240	1.869	-0.235	-0.178	0.676	0.884
H18	2.042	1.799	-0.052	-1.906	-1.115	-0.818
H19	1.951	0.136	-1.687	-0.009	0.417	-0.757
H20	1.222	1.612	-2.440	-0.606	-1.329	1.968
H21	-0.996	0.358	-1.971	1.346	-1.100	-0.856
H22	0.214	-0.275	-3.279	-0.433	-0.096	1.216
H23	-0.592	-1.461	-0.812	1.312	0.725	-1.696

COC(=O)c1ccc(-c2ccc(OC)cc2)cc1:

Energy above the relaxed shape: 8.946 eV

atom	x (Å)	y (Å)	z (Å)	Fx (eV/Å)	Fy (eV/Å)	Fz (eV/Å)
C1	1.725	6.388	0.392	-3.132	-0.141	-1.792
O2	1.121	5.067	-0.003	2.337	1.178	2.363
C3	1.638	4.085	0.857	0.468	4.799	-0.222
O4	2.401	4.242	1.777	0.166	0.884	-0.270
C5	1.072	2.926	0.500	0.016	-8.323	1.326
C6	1.561	1.704	1.235	2.408	6.404	1.141
C7	1.122	0.539	1.023	-4.574	-10.997	-1.223
C8	0.028	0.157	0.021	0.726	4.500	0.498
C9	-0.667	-1.227	-0.153	20.129	3.058	3.774
C10	0.206	-2.438	-0.100	1.959	4.648	1.031
C11	-0.248	-3.636	-0.314	-5.989	5.896	-0.161
C12	-1.619	-3.631	-0.565	4.561	-13.299	-0.873
O13	-2.331	-4.903	-0.904	2.874	0.826	1.076
C14	-1.427	-6.035	-0.799	-0.706	-0.551	-3.801
C15	-2.280	-2.648	-0.664	-11.260	11.083	-0.662
C16	-1.800	-1.272	-0.369	-20.519	-1.679	-3.744
C17	-0.461	1.400	-0.679	7.277	-1.800	6.675
C18	0.104	2.698	-0.393	-2.966	0.241	-3.165
H19	1.192	7.044	-0.449	1.428	-0.834	2.358
H20	1.457	6.579	1.467	0.188	0.197	-1.324
H21	2.778	6.311	0.260	0.702	0.207	-0.085
H22	2.338	1.803	2.025	-0.720	0.426	-0.732
H23	1.321	-0.539	1.691	0.244	3.572	-1.569
H24	1.261	-2.268	0.180	-0.630	-0.067	-0.402
H25	0.328	-4.338	-0.303	5.984	-8.134	0.177
H26	-2.094	-6.934	-0.857	0.768	0.810	-0.397
H27	-0.898	-6.133	0.075	0.891	0.335	2.518
H28	-0.540	-6.060	-1.628	-2.411	0.108	1.393
H29	-3.430	-2.888	-0.863	2.500	1.033	0.293
H30	-2.658	-0.400	-0.329	2.627	-2.203	-0.267
H31	-1.192	1.168	-1.221	-5.910	-0.650	-4.969
H32	-0.305	3.587	-0.993	0.567	-1.523	1.036

CC(=O)OOCS(C)(=O)=O:

Energy above the relaxed shape: 0.390 eV

atom	x (Å)	y (Å)	z (Å)	Fx (eV/Å)	Fy (eV/Å)	Fz (eV/Å)
C1	1.283	-0.821	2.470	-0.066	1.833	2.920
C2	0.324	-1.035	1.390	3.293	-0.588	-0.885
O3	-0.828	-1.073	1.432	-3.515	0.125	0.055
O4	1.091	-1.285	0.248	-0.718	0.224	-0.647
O5	0.193	-1.394	-0.917	-0.090	-0.687	0.857
C6	0.415	-0.297	-1.718	3.108	0.970	0.214
S7	-0.208	1.274	-1.122	-0.131	0.048	-1.581
C8	-1.897	0.940	-0.913	-0.853	-0.556	-0.019
O9	0.398	1.562	0.121	0.418	0.081	1.457
O10	-0.036	2.210	-2.194	-0.026	-0.134	-0.164
H11	0.801	-1.081	3.474	0.715	0.185	-1.529
H12	2.227	-1.307	2.347	0.359	-0.557	-0.176
H13	1.537	0.283	2.543	-0.487	-1.145	-0.294
H14	0.007	-0.502	-2.680	-0.530	-0.225	-0.683
H15	1.555	-0.113	-1.841	-1.745	-0.153	0.087
H16	-2.365	0.692	-1.886	0.419	0.139	0.517
H17	-2.329	1.867	-0.538	-0.072	-0.131	0.154
H18	-1.989	0.098	-0.201	-0.078	0.571	-0.286

FC(F)(F)Oc1ccc(C(F)(F)F)s1:

Energy above the relaxed shape: 6.326 eV

atom	x (Å)	y (Å)	z (Å)	Fx (eV/Å)	Fy (eV/Å)	Fz (eV/Å)
F1	2.464	1.961	-0.727	21.298	-8.193	14.407
C2	1.638	2.227	-1.303	-22.702	10.291	-17.979
F3	1.908	2.915	-2.508	0.760	-1.847	0.527
F4	1.055	3.420	-0.686	-0.892	-2.589	0.379
O5	0.728	1.126	-1.853	1.410	3.075	3.874
C6	0.111	0.474	-0.718	3.655	4.180	-5.460
C7	0.425	0.538	0.533	0.446	1.793	2.666
C8	-0.271	-0.360	1.226	-1.999	-7.107	2.299
C9	-0.877	-1.300	0.317	-1.182	0.272	3.187
C10	-1.744	-2.518	0.747	0.381	3.970	-6.024
F11	-3.062	-2.315	0.252	1.828	-0.940	1.070
F12	-1.773	-2.604	1.998	-0.162	-1.699	2.322
F13	-1.205	-3.523	-0.002	-1.102	-0.692	1.702
S14	-0.749	-0.717	-1.269	-2.965	-4.161	-0.979
H15	0.799	1.226	1.184	1.969	2.468	0.454
H16	-0.081	-0.689	2.347	-0.744	1.177	-2.445